**Calculated enthalpies of isomers (gas phase, 298.15 K)**

**C8H14N3OP (±0.6 kcal/mol)**

{"isomer": "CP(C)[C@H]1CNCCc2nnoc21", "relative_enthalpy_kcal_per_mol": 33.9}
{"isomer": "CC(=O)c1cc(N(C)P(C)C)[nH]n1", "relative_enthalpy_kcal_per_mol": 0.0}

**C20H29NO (±0.3 kcal/mol)**

{"isomer": "c1ccc(O[C@H]2CCCC[C@H]3NC[C@H]4CCC[C@H]4[C@H]3C2)cc1", "relative_enthalpy_kcal_per_mol": 6.6}
{"isomer": "c1ccc(O[C@H]2CCCC[C@H]3NC[C@H]4CCC[C@@H]4[C@H]3C2)cc1", "relative_enthalpy_kcal_per_mol": 2.9}
{"isomer": "c1ccc(O[C@H]2CCCC[C@H]3NC[C@@H]4CCC[C@@H]4[C@@H]3C2)cc1", "relative_enthalpy_kcal_per_mol": 1.4}
{"isomer": "c1ccc(O[C@H]2CCCC[C@H]3NC[C@@H]4CCC[C@H]4[C@@H]3C2)cc1", "relative_enthalpy_kcal_per_mol": 0.0}

**C5H7ClO (±0.17 kcal/mol)**

{"isomer": "O/C=C/[C@H]1C[C@H]1Cl", "relative_enthalpy_kcal_per_mol": 2.2}
{"isomer": "O/C=C/[C@H]1C[C@@H]1Cl", "relative_enthalpy_kcal_per_mol": 1.3}
{"isomer": "O/C=C\\[C@H]1C[C@H]1Cl", "relative_enthalpy_kcal_per_mol": 1.1}
{"isomer": "O/C=C\\[C@H]1C[C@@H]1Cl", "relative_enthalpy_kcal_per_mol": 0.0}

**C10H11N (±0.2 kcal/mol)**

{"isomer": "C=C[C@H]1C[C@H]1c1ccncc1", "relative_enthalpy_kcal_per_mol": 0.5}
{"isomer": "C=C[C@H]1C[C@@H]1c1ccncc1", "relative_enthalpy_kcal_per_mol": 0.0}

**C8H12N2 (±0.5 kcal/mol)**

{"isomer": "C=C(/C=C/N(C)C)CC#N", "relative_enthalpy_kcal_per_mol": 39.5}
{"isomer": "N#CCCC(=N)C1CCC1", "relative_enthalpy_kcal_per_mol": 31.9}
{"isomer": "CC[C@H](N)c1ccncc1", "relative_enthalpy_kcal_per_mol": 6.4}
{"isomer": "NC(N)Cc1ccccc1", "relative_enthalpy_kcal_per_mol": 1.9}
{"isomer": "C[C@H](N)c1ccc(N)cc1", "relative_enthalpy_kcal_per_mol": 0.0}

**C19H31N3O (±0.3 kcal/mol)**

{"isomer": "CC(C)[C@]1(C(=O)CN2CCCC[C@H]2C#N)CCC[C@H]2CNC[C@H]21", "relative_enthalpy_kcal_per_mol": 7.0}
{"isomer": "CC(C)[C@]1(C(=O)CN2CCCC[C@H]2C#N)CCC[C@@H]2CNC[C@@H]21", "relative_enthalpy_kcal_per_mol": 3.8}
{"isomer": "CC(C)[C@]1(C(=O)CN2CCCC[C@H]2C#N)CCC[C@H]2CNC[C@@H]21", "relative_enthalpy_kcal_per_mol": 2.7}
{"isomer": "CC(C)[C@]1(C(=O)CN2CCCC[C@H]2C#N)CCC[C@@H]2CNC[C@H]21", "relative_enthalpy_kcal_per_mol": 0.0}

**C5H12N2O2 (±0.4 kcal/mol)**

{"isomer": "CCC[C@H](N)C[N+](=O)[O-]", "relative_enthalpy_kcal_per_mol": 73.6}
{"isomer": "CO/C(CN(C)C)=N/O", "relative_enthalpy_kcal_per_mol": 71.6}
{"isomer": "CO[C@H]1CN(N)CCO1", "relative_enthalpy_kcal_per_mol": 57.0}
{"isomer": "CCCNC(=O)OCN", "relative_enthalpy_kcal_per_mol": 0.0}

**C8H13F3O (±0.2 kcal/mol)**

{"isomer": "FC(F)OC[C@H]1CCC[C@@H](F)C1", "relative_enthalpy_kcal_per_mol": 0.1}
{"isomer": "FC(F)OC[C@H]1CCC[C@H](F)C1", "relative_enthalpy_kcal_per_mol": 0.0}